**Calculated geometry and vibrations (gas phase, Å, at the energy minimum)**

**ON[C@H]1CCC[C@@H](CO[C@@H]2CCCS2)C1, C11H21NO2S**

Frequencies (harmonic, cm-1): 20, 35, 52, 86, 111, 120, 150, 166, 214, 226, 252, 290, 320, 330, 371, 391, 397, 444, 461, 503, 505, 545, 590, 664, 697, 737, 796, 849, 858, 882, 888, 900, 906, 917, 933, 964, 974, 991, 999, 1026, 1043, 1061, 1067, 1074, 1091, 1104, 1141, 1150, 1164, 1180, 1191, 1208, 1231, 1239, 1264, 1271, 1286, 1288, 1306, 1309, 1330, 1341, 1344, 1356, 1363, 1368, 1376, 1380, 1392, 1410, 1421, 1431, 1479, 1489, 1490, 1492, 1496, 1500, 1506, 1513, 1517, 2972, 2974, 3003, 3014, 3020, 3028, 3029, 3032, 3034, 3057, 3060, 3066, 3075, 3078, 3083, 3094, 3108, 3118, 3131, 3469, 3842
Zero-point energy: 840.4 kJ/mol
Entropy at 298.15 K (vibrations below 60 cm^-1 counted as 60): 521.4 J/(mol K)
Rotational constants (GHz): 1.200, 0.215, 0.207

36
C11H21NO2S
H -2.8357 4.7522 -0.8610
S 2.2734 -3.2138 0.3226
H -0.1204 -4.2835 -2.2125
C -1.7265 1.2383 2.0377
C 0.5287 0.8972 0.9751
C -0.9242 2.8279 0.2741
H 0.9866 2.3131 -0.5885
O -1.9892 4.7995 -0.4130
H -2.6103 1.5402 0.0926
H 2.0703 -3.1747 -2.6420
H -0.4751 3.4811 1.0351
C -0.6889 0.2135 1.5933
C 1.9475 -1.9096 -0.9222
H -0.3195 1.1969 -0.9797
H -2.6028 0.7359 2.4486
C 0.1075 1.8048 -0.1791
H -0.4662 3.9968 -1.3013
C 1.0765 -4.3858 -0.4076
H 2.9088 -1.4533 -1.1734
H 2.4727 0.4147 0.1670
N -1.3146 3.6194 -0.8905
H 1.6324 -5.2128 -0.8463
C -2.1363 2.1378 0.8769
C 0.3081 -3.6097 -1.4713
H 0.8277 -1.9122 -2.7515
H -0.5021 -3.0477 -1.0078
C 1.3017 -2.6340 -2.0881
O 1.0501 -0.9255 -0.4798
H 0.9970 1.5195 1.7473
H 1.8796 -0.7273 1.3938
H -2.8573 2.8872 1.2029
H 0.4309 -4.7722 0.3765
H -1.1290 -0.4564 0.8507
H -1.3092 1.8522 2.8418
H -0.3734 -0.4059 2.4357
C 1.5814 -0.1037 0.5441

**BrCC[C@H](Br)c1ccccc1, C9H10Br2**

Frequencies (harmonic, cm-1): 33, 37, 81, 90, 162, 175, 243, 267, 368, 409, 422, 524, 563, 599, 625, 688, 710, 772, 804, 853, 858, 932, 960, 989, 1008, 1009, 1020, 1050, 1090, 1109, 1157, 1174, 1188, 1201, 1218, 1251, 1291, 1328, 1352, 1370, 1392, 1476, 1483, 1490, 1533, 1633, 1652, 3043, 3100, 3109, 3130, 3172, 3176, 3180, 3190, 3200, 3210
Zero-point energy: 437.5 kJ/mol
Entropy at 298.15 K (vibrations below 60 cm^-1 counted as 60): 451.5 J/(mol K)
Rotational constants (GHz): 0.588, 0.400, 0.268

21
C9H10Br2
C -1.3354 -0.8979 0.0731
H 0.6818 -1.4649 1.5446
H 0.1366 1.6518 1.1518
C -0.7995 0.3550 -2.3463
H 2.3389 0.7801 0.3236
C 1.0812 -0.9172 0.6965
C 0.2422 0.0237 -1.4914
H 1.2646 0.2309 -1.7795
H -2.9244 0.3162 -2.6629
C 1.8441 0.3092 1.1767
H 2.6186 0.0024 1.8786
Br 0.0720 0.6677 3.4202
C -2.3812 -0.5665 -0.7844
H 1.5063 2.2154 2.1360
C -2.1150 0.0613 -1.9938
C 0.9423 1.3476 1.8125
Br 2.3737 -2.1612 -0.1041
H -1.5419 -1.3824 1.0183
H -0.5873 0.8354 -3.2909
C -0.0189 -0.6050 -0.2722
H -3.3987 -0.8016 -0.5063

**C#Cc1ccc(NO)c2c1CC[C@H](/N=C/c1ccccc1)C2, C19H18N2O**

Frequencies (harmonic, cm-1): 20, 30, 34, 78, 88, 96, 100, 121, 157, 178, 188, 228, 243, 276, 278, 316, 343, 348, 380, 405, 411, 432, 450, 466, 488, 514, 522, 557, 580, 599, 612, 626, 630, 657, 671, 682, 704, 707, 748, 768, 823, 840, 853, 863, 880, 906, 929, 935, 967, 981, 990, 995, 1001, 1012, 1017, 1034, 1046, 1070, 1095, 1102, 1118, 1140, 1163, 1173, 1178, 1190, 1212, 1244, 1247, 1262, 1276, 1290, 1324, 1326, 1334, 1341, 1351, 1374, 1381, 1388, 1393, 1424, 1455, 1480, 1485, 1486, 1497, 1504, 1516, 1531, 1629, 1632, 1644, 1652, 1700, 2156, 2948, 3001, 3001, 3022, 3040, 3058, 3085, 3094, 3171, 3184, 3195, 3200, 3205, 3211, 3236, 3462, 3514, 3826
Zero-point energy: 855.5 kJ/mol
Entropy at 298.15 K (vibrations below 60 cm^-1 counted as 60): 594.0 J/(mol K)
Rotational constants (GHz): 0.546, 0.116, 0.100

40
C19H18N2O
H 4.1526 -1.0843 3.6062
C 2.7052 3.1888 2.5880
C -3.3153 -4.7593 -3.0991
H -3.9097 -5.6018 -3.4231
C -0.2296 0.2450 -0.4146
H -0.1893 -1.1226 -2.5474
C -2.3050 -4.2666 -3.9152
H 0.4495 0.4481 -1.2568
H -0.6644 3.5522 0.4150
C 0.9871 2.3838 1.0766
H 3.2412 4.0163 3.0299
C -1.7834 -2.5877 -2.2561
H -1.7205 1.6965 -0.9623
H 0.9454 6.9482 0.7215
H -0.7529 -2.7953 -4.1255
H 0.3526 2.9630 -0.8714
C -0.9575 -1.4480 -1.8345
C -2.8023 -3.0868 -1.4396
H -1.6514 1.3252 0.7565
C -0.1060 2.6781 0.0805
H -4.3496 -4.5504 -1.2280
C 2.3101 0.8365 2.3798
C 0.5957 -0.1106 0.8150
C 1.3044 1.0727 1.4259
C 1.1580 5.9430 0.9878
H -2.9786 -2.6146 -0.4840
H 1.7809 -1.0575 2.7982
C 1.4060 4.8011 1.2954
C 1.7019 3.4494 1.6570
H 1.3263 -0.8791 0.5513
C -3.5623 -4.1664 -1.8612
N -1.1104 -0.8668 -0.7143
O 3.3486 -0.6396 3.8840
H 3.7694 1.6846 3.6938
N 2.6234 -0.5110 2.6699
H -0.0854 -0.5639 1.5449
C -1.0411 1.4981 -0.1331
H -2.1111 -4.7231 -4.8753
C 3.0094 1.8877 2.9575
C -1.5420 -3.1826 -3.4932

**C#Cc1ccc(NO)c2c1CC[C@H](/N=C\c1ccccc1)C2, C19H18N2O**

Frequencies (harmonic, cm-1): 21, 27, 41, 78, 84, 104, 114, 132, 162, 171, 200, 233, 247, 278, 291, 321, 340, 355, 394, 409, 422, 444, 450, 464, 485, 514, 544, 561, 595, 600, 613, 626, 643, 658, 667, 700, 704, 712, 747, 761, 822, 832, 849, 863, 872, 901, 920, 933, 959, 967, 981, 992, 998, 1010, 1017, 1031, 1049, 1058, 1090, 1100, 1107, 1148, 1162, 1174, 1178, 1200, 1211, 1220, 1245, 1261, 1276, 1289, 1320, 1327, 1332, 1344, 1354, 1375, 1391, 1393, 1406, 1417, 1456, 1480, 1482, 1485, 1497, 1506, 1516, 1530, 1626, 1632, 1644, 1650, 1688, 2156, 3003, 3013, 3016, 3039, 3062, 3081, 3088, 3088, 3174, 3185, 3194, 3199, 3202, 3210, 3236, 3462, 3515, 3826
Zero-point energy: 856.7 kJ/mol
Entropy at 298.15 K (vibrations below 60 cm^-1 counted as 60): 588.6 J/(mol K)
Rotational constants (GHz): 0.418, 0.158, 0.133

40
C19H18N2O
H 0.3735 5.1747 2.2397
H 0.2354 5.1545 -0.5466
C 2.8110 -4.1855 1.1388
C 0.0766 3.7118 -2.1306
C 0.7473 -3.1934 0.3837
C 0.0186 4.1326 -0.8110
H -1.9994 1.1229 1.3400
C -0.1688 1.9886 -3.8425
H -2.6777 -0.3186 -0.6267
H -1.4520 -2.8431 2.9012
H 0.0880 -2.9170 -0.4269
C -0.3393 3.2248 0.1768
C 0.3592 -2.9644 1.7058
C -0.5998 1.4777 -1.4724
H 3.7586 -4.6555 0.9175
C -0.9828 0.9349 0.9760
H -0.0117 -0.4626 -2.1184
C -1.6612 -0.6976 -0.7561
C -0.1138 1.6453 -4.9999
H -1.1700 3.2106 2.0077
H -0.3112 1.1020 1.8211
C 1.2024 -3.3816 2.7381
C -0.6350 1.8874 -0.1408
H 2.2492 -3.9823 -0.9234
H -1.5372 0.0732 -2.7698
C -0.9384 0.0597 -1.8589
H -1.7450 -1.7543 -1.0143
H 0.8959 -3.2305 3.7653
N -0.3505 3.5826 1.5441
C -0.9402 -2.3482 2.0762
C 1.9643 -3.8034 0.1037
O -0.4163 4.9893 1.7267
C 2.4270 -3.9749 2.4588
H 0.1428 -0.7883 0.3934
H 3.0758 -4.2784 3.2679
C -0.9087 -0.5264 0.5546
H 0.3548 4.4076 -2.9090
N -1.5258 -1.3207 1.6019
C -0.2308 2.3968 -2.4734
H -0.0650 1.3498 -6.0182

**CCO[C@H]1CCC[C@H](NC(C)=O)C1, C10H19NO2**

Frequencies (harmonic, cm-1): 46, 47, 56, 75, 82, 98, 157, 187, 226, 256, 286, 291, 348, 351, 382, 411, 454, 471, 515, 524, 624, 644, 707, 811, 834, 843, 866, 894, 914, 926, 965, 1000, 1018, 1025, 1051, 1059, 1077, 1113, 1118, 1144, 1153, 1171, 1184, 1198, 1240, 1263, 1275, 1298, 1317, 1329, 1342, 1362, 1379, 1387, 1393, 1399, 1405, 1409, 1419, 1446, 1480, 1480, 1490, 1492, 1494, 1497, 1507, 1511, 1538, 1546, 1735, 2979, 2984, 2999, 3029, 3037, 3043, 3047, 3048, 3057, 3066, 3079, 3091, 3099, 3110, 3128, 3132, 3140, 3149, 3648
Zero-point energy: 753.0 kJ/mol
Entropy at 298.15 K (vibrations below 60 cm^-1 counted as 60): 502.2 J/(mol K)
Rotational constants (GHz): 1.005, 0.556, 0.401

32
C10H19NO2
O 1.1968 0.1569 1.6624
C -2.6004 -1.9908 -2.7926
H -1.3847 -0.2822 0.8021
H 0.1072 3.1430 0.7893
H -3.5432 -2.2020 -2.2926
C 0.8548 2.3496 0.8723
H -1.5257 0.3146 -2.5708
N -1.1455 -0.2819 -1.8586
H 1.6146 2.6833 1.5789
C -1.5930 -1.5577 -1.7558
C 1.4829 2.0801 -0.4929
H 0.1274 -1.6142 1.5329
O -1.2061 -2.3129 -0.8776
H -0.3023 2.2611 -1.6925
H 1.6441 -2.8027 3.0933
H -2.7659 -1.2451 -3.5673
H 1.9145 2.9984 -0.8920
H 0.5570 -0.4961 -0.7279
C -0.1987 0.2704 -0.9058
H -2.2517 -2.9140 -3.2478
H 0.9546 1.2649 -2.4273
H 2.5572 -2.0805 1.7647
H 2.2986 1.3665 -0.3696
C 0.4683 1.5100 -1.4814
C 0.7395 -1.0530 2.2449
H -0.3234 1.3426 2.3742
C 0.1714 1.1077 1.4228
H 0.1193 -0.8231 3.1203
C 1.9512 -1.8604 2.6417
H 2.5621 -1.3110 3.3554
H -1.6147 1.3808 0.2715
C -0.8660 0.5979 0.4255

**CCO[C@H]1CCC[C@@H](NC(C)=O)C1, C10H19NO2**

Frequencies (harmonic, cm-1): 39, 40, 52, 69, 75, 94, 125, 196, 214, 252, 260, 296, 318, 331, 383, 397, 464, 468, 502, 511, 585, 627, 674, 801, 824, 858, 886, 904, 924, 942, 961, 994, 1008, 1058, 1059, 1064, 1088, 1121, 1140, 1144, 1168, 1180, 1189, 1199, 1232, 1259, 1285, 1294, 1304, 1309, 1342, 1355, 1375, 1381, 1395, 1398, 1403, 1409, 1418, 1444, 1479, 1489, 1491, 1492, 1495, 1498, 1509, 1511, 1534, 1547, 1741, 2959, 2989, 3018, 3019, 3027, 3028, 3034, 3049, 3051, 3056, 3086, 3089, 3091, 3102, 3129, 3135, 3136, 3153, 3649
Zero-point energy: 751.7 kJ/mol
Entropy at 298.15 K (vibrations below 60 cm^-1 counted as 60): 509.4 J/(mol K)
Rotational constants (GHz): 1.784, 0.324, 0.291

32
C10H19NO2
O -0.5123 -1.8861 -1.4847
H 1.2557 -1.0845 -0.8067
H 0.7566 2.8034 0.5433
H -1.4203 1.4515 4.5590
H -1.3057 0.7826 2.4309
H 1.3137 0.5249 1.2110
H 0.8371 2.4775 -1.9447
H -1.4741 -0.2095 0.1949
H -0.8532 0.6565 -2.1318
H 1.1522 -2.8907 -2.1603
H 0.3037 -1.9425 -3.3886
C 0.8787 1.6214 -1.2714
C 0.2114 -0.7810 -0.9736
H 1.9378 1.3967 -1.1155
N -0.3512 1.0553 2.2814
H -0.3604 -1.2998 1.0246
H -1.6519 -3.4774 -3.2358
H 0.6749 0.1686 -2.8572
C 0.1915 0.4186 -1.9124
H 0.1280 1.7906 5.3618
H -0.8033 2.2680 -0.0873
C -0.4155 -0.4335 0.3647
H -0.7354 3.0859 4.5446
C 0.2690 0.7670 1.0013
H -0.1831 -4.3630 -3.6666
C -0.6720 -3.7896 -2.8803
C 0.1605 -2.5850 -2.5146
C 0.2943 1.7572 3.2476
H -0.8086 -4.4319 -2.0128
C -0.4971 2.0246 4.5046
O 1.4400 2.1524 3.1082
C 0.2392 1.9717 0.0666